## Computed conformers of C1CCC(CO[C@@]23CCC[C@@H](C[C@@H]4CCCNC4)[C@H]2C3)CC1 (isolated molecules, atoms numbered as in the SMILES, hydrogens last, from a machine-learned potential, ±0.004 eV)

| conformer | shape | relative energy (eV) |
| --- | --- | --- |
| 1 | C3-C4-C5-O6 -154°; C4-C5-O6-C7 -72°; C5-O6-C7-C8 102°; C10-C11-C12-C13 -179°; C11-C12-C13-C14 -174° | 0.000 |
| 2 | C3-C4-C5-O6 -154°; C4-C5-O6-C7 -73°; C5-O6-C7-C8 103°; C10-C11-C12-C13 -57°; C11-C12-C13-C14 -61° | 0.014 |
| 3 | C3-C4-C5-O6 -54°; C4-C5-O6-C7 -173°; C5-O6-C7-C8 91°; C10-C11-C12-C13 -157°; C11-C12-C13-C14 71° | 0.037 |
| 4 | C3-C4-C5-O6 55°; C4-C5-O6-C7 180°; C5-O6-C7-C8 88°; C10-C11-C12-C13 -62°; C11-C12-C13-C14 -58° | 0.142 |